Reaction thermochemistry, calculated (gas phase, 298.15 K, machine-learned potential, ±3 kJ/mol):

| reaction | type | heat of reaction (kJ/mol) | Gibbs energy of reaction (kJ/mol) |
| --- | --- | --- | --- |
| CCCOC(=O)C(O)[N+](=O)[O-] + C ⇌ CC + CCOC(=O)C(O)[N+](=O)[O-] | exchange of groups with methane | 13 | 8 |
| CCCOC(=O)C(O)[N+](=O)[O-] + ClCl ⇌ CC(Cl)COC(=O)C(O)[N+](=O)[O-] + Cl | chlorination of a saturated carbon | -123 | -120 |